**Calculated acidities of OCCc1cn[nH]c1 (gas phase, 298.15 K, machine-learned potential, ±0.02 eV)**

ion formed	atom	deprotonation enthalpy (eV)
OCCc1cn[n-]c1	N	15.109
[O-]CCc1cn[nH]c1	O	16.050